Computed vibrations of c1csc([C@H]2C[C@H]2c2ccncc2)c1, C12H11NS (gas phase, harmonic)

Vibrational wavenumbers, cm⁻¹: 12, 36, 43, 132, 149, 219, 248, 332, 385, 399, 450, 490, 512, 554, 575, 652, 677, 702, 710, 747, 759, 765, 827, 835, 841, 868, 884, 911, 922, 933, 979, 1002, 1009, 1047, 1068, 1080, 1083, 1091, 1100, 1110, 1129, 1147, 1200, 1235, 1243, 1267, 1276, 1354, 1389, 1398, 1416, 1442, 1487, 1500, 1536, 1586, 1603, 1650, 3152, 3157, 3168, 3169, 3172, 3193, 3196, 3212, 3227, 3242, 3256
Zero-point energy: 124.6 kcal/mol
Entropy at 298.15 K (vibrations below 60 cm^-1 counted as 60): 447.9 J/(mol K)
Rotational constants (GHz): 0.967, 0.506, 0.426